# Conformers, calculated (isolated molecules, atoms numbered as in the SMILES, hydrogens last, ±0.1 kcal/mol)

## O=S(=O)(c1c(O)ncc(Cl)c1Cl)[C@@H]1CC[C@@H]2OCCC[C@H]2C1

conformer: shape | energy above the lowest (kcal/mol)
1: O1-S2-C4-C5 -155°; C4-C5-O6-H23 13°; O1-S2-C13-C14 71°; S2 on C13 axial; O17 on C16 equatorial; C20 on C21 equatorial; C15 on C16 equatorial; C22 on C21 equatorial; hydrogen bond O6-H···O3 1.69 Å | 0.00
2: O1-S2-C4-C5 21°; C4-C5-O6-H23 -10°; O1-S2-C13-C14 -50°; S2 on C13 axial; O17 on C16 equatorial; C20 on C21 equatorial; C15 on C16 equatorial; C22 on C21 equatorial; hydrogen bond O6-H···O1 1.67 Å | 0.81
3: O1-S2-C4-C5 131°; C4-C5-O6-H23 -2°; O1-S2-C13-C14 -71°; hydrogen bond O6-H···O3 1.67 Å | 2.49
4: O1-S2-C4-C5 3°; C4-C5-O6-H23 -4°; O1-S2-C13-C14 66°; hydrogen bond O6-H···O1 1.67 Å | 2.85
5: O1-S2-C4-C5 41°; C4-C5-O6-H23 -179°; O1-S2-C13-C14 -175°; S2 on C13 axial; O17 on C16 equatorial; C20 on C21 equatorial; C15 on C16 equatorial; C22 on C21 equatorial | 3.58

## O=S(=O)(c1c(O)ncc(Cl)c1Cl)[C@@H]1CC[C@H]2OCCC[C@@H]2C1

1: O1-S2-C4-C5 132°; C4-C5-O6-H23 -3°; O1-S2-C13-C14 -62°; S2 on C13 equatorial; O17 on C16 equatorial; C20 on C21 equatorial; C15 on C16 equatorial; C22 on C21 equatorial; hydrogen bond O6-H···O3 1.67 Å | 0.00
2: O1-S2-C4-C5 -3°; C4-C5-O6-H23 3°; O1-S2-C13-C14 56°; S2 on C13 equatorial; O17 on C16 equatorial; C20 on C21 equatorial; C15 on C16 equatorial; C22 on C21 equatorial; hydrogen bond O6-H···O1 1.67 Å | 0.04
3: O1-S2-C4-C5 149°; C4-C5-O6-H23 -9°; O1-S2-C13-C14 178°; S2 on C13 equatorial; O17 on C16 equatorial; C20 on C21 equatorial; C15 on C16 equatorial; C22 on C21 equatorial; hydrogen bond O6-H···O3 1.68 Å | 1.93
4: O1-S2-C4-C5 -27°; C4-C5-O6-H23 13°; O1-S2-C13-C14 -61°; S2 on C13 equatorial; O17 on C16 equatorial; C20 on C21 equatorial; C15 on C16 equatorial; C22 on C21 equatorial; hydrogen bond O6-H···O1 1.70 Å | 1.99
5: O1-S2-C4-C5 156°; C4-C5-O6-H23 -13°; O1-S2-C13-C14 56°; S2 on C13 equatorial; O17 on C16 equatorial; C20 on C21 equatorial; C15 on C16 equatorial; C22 on C21 equatorial; hydrogen bond O6-H···O3 1.69 Å | 2.04

## O=S(=O)(c1c[nH]c2c1CC2)[C@@H]1CC[C@@H]2CCSCC[C@H]21

1: O1-S2-C4-C5 148°; O1-S2-C11-C12 176° | 0.00
2: O1-S2-C4-C5 143°; O1-S2-C11-C12 -68° | 0.23
3: O1-S2-C4-C5 146°; O1-S2-C11-C12 173° | 0.25
4: O1-S2-C4-C5 -19°; O1-S2-C11-C12 -71° | 0.60
5: O1-S2-C4-C5 -11°; O1-S2-C11-C12 171° | 1.00

## O=S(=O)(c1c[nH]c2c1CC2)[C@@H]1CC[C@H]2CCSCC[C@H]21

1: O1-S2-C4-C5 7°; O1-S2-C11-C12 -54° | 0.00
2: O1-S2-C4-C5 -137°; O1-S2-C11-C12 -176° | 0.42
3: O1-S2-C4-C5 -139°; O1-S2-C11-C12 -52° | 0.51
4: O1-S2-C4-C5 -6°; O1-S2-C11-C12 171° | 1.97

## O=S(=O)(c1c[nH]cn1)[C@@H]1Cc2nncnc2S1

1: O1-S2-C4-C5 -144°; O1-S2-C9-C10 -54° | 0.00
2: O1-S2-C4-C5 123°; O1-S2-C9-C10 -70° | 1.03
3: O1-S2-C4-C5 12°; O1-S2-C9-C10 48° | 1.72

## O=S(=O)(c1c[nH]cn1)c1cccs1

1: O1-S2-C4-C5 -3°; O1-S2-C9-C10 157° | 0.00
2: O1-S2-C4-C5 4°; O1-S2-C9-C10 18° | 0.31